**Bond lengths and angles (computed, gas phase, atoms numbered as in the SMILES, hydrogens last)**

C=C/C=C\C=N/c1ccc(N)cc1:

bond,length (Å)
C1=C2,1.340
C2-C3,1.451
C3=C4,1.350
C4-C5,1.458
C5=N6,1.283
N6-C7,1.411
C7:C8,1.395
C8:C9,1.389
C9:C10,1.395
C10-N11,1.400
C10:C12,1.397
C12:C13,1.386
C13:C7,1.395

angle,value (degrees)
C1-C2-C3,122.2
C2-C3-C4,126.8
C3-C4-C5,124.5
C4-C5-N6,127.4
C5-N6-C7,120.2
N6-C7-C8,122.6
N6-C7-C13,118.7
C8-C7-C13,118.6
C7-C8-C9,120.7
C8-C9-C10,120.7
C9-C10-N11,120.8
C9-C10-C12,118.6
N11-C10-C12,120.6
C10-C12-C13,120.7

C=C[C@@H](S)SC#N:

bond,length (Å)
C1=C2,1.331
C2-C3,1.489
C3-S4,1.808
C3-S5,1.842
S5-C6,1.691
C6#N7,1.162

angle,value (degrees)
C1-C2-C3,122.3
C2-C3-S4,109.4
C2-C3-S5,110.9
S4-C3-S5,106.4
C3-S5-C6,97.8
S5-C6-N7,179.3

C#C[C@@H]1C[C@@](P(C)C)(C(C)(C)C)C[C@H]1[P@@](COC)CN(C)C:

bond,length (Å)
C1#C2,1.206
C2-C3,1.458
C3-C4,1.537
C4-C5,1.548
C5-P6,1.888
P6-C7,1.844
P6-C8,1.841
C5-C9,1.570
C9-C10,1.533
C9-C11,1.534
C9-C12,1.531
C5-C13,1.561
C13-C14,1.533
C14-P15,1.851
P15-C16,1.839
C16-O17,1.415
O17-C18,1.412
P15-C19,1.852
C19-N20,1.456
N20-C21,1.453
N20-C22,1.452
C14-C3,1.541

angle,value (degrees)
C1-C2-C3,178.1
C2-C3-C4,112.8
C2-C3-C14,114.3
C4-C3-C14,102.3
C3-C4-C5,106.4
C4-C5-P6,113.0
C4-C5-C9,112.6
C4-C5-C13,104.0
P6-C5-C9,109.8
P6-C5-C13,106.7
C9-C5-C13,110.4
C5-P6-C7,105.4
C5-P6-C8,101.8
C7-P6-C8,96.0